Calculated deprotonation enthalpies (gas phase, 298.15 K, from a machine-learned potential, ±2 kJ/mol)

**O=[N+]([O-])N1CCOC(S)C1**

ion formed: atom | deprotonation enthalpy (kJ/mol)
O=[N+]([O-])N1CCOC([S-])C1: S | 1412.5

**OC1CN(Cc2ccccc2)CCO1**

[O-]C1CN(Cc2ccccc2)CCO1: O | 1514.5

**OC1CN(Cl)CCO1**

[O-]C1CN(Cl)CCO1: O | 1493.4

**OC1CN(c2ccccc2)CCO1**

[O-]C1CN(c2ccccc2)CCO1: O | 1505.2

**OCC1CN(C(F)(F)F)CCO1**

[O-]CC1CN(C(F)(F)F)CCO1: O | 1537.4

**OCC1CN(C2CC2)CCO1**

[O-]CC1CN(C2CC2)CCO1: O | 1561.9

**OCC1CN(Cl)CCO1**

[O-]CC1CN(Cl)CCO1: O | 1541.6

**OCC1CNCCO1**

[O-]CC1CNCCO1: O | 1565.0
OCC1C[N-]CCO1: N | 1570.1

**OCN1CCOC(Br)C1**

[O-]CN1CCOC(Br)C1: O | 1512.0

**OCN1CCOC(C2CC2)C1**

[O-]CN1CCOC(C2CC2)C1: O | 1529.7